# Vibrations, computed (isolated molecules, harmonic)

## CCc1cc(OC[C@@H]2CC[C@@]34CCC[C@H]3CCC[C@H]4C2)ccn1, C21H31NO

Harmonic vibrations (cm^-1): 18, 26, 38, 44, 82, 117, 130, 138, 152, 178, 183, 202, 221, 240, 244, 259, 274, 305, 331, 339, 358, 374, 425, 433, 445, 466, 472, 491, 508, 544, 552, 576, 602, 635, 659, 672, 718, 759, 778, 783, 796, 810, 824, 838, 855, 866, 880, 892, 898, 916, 919, 930, 951, 967, 979, 980, 996, 1013, 1017, 1018, 1029, 1050, 1060, 1066, 1071, 1082, 1087, 1095, 1101, 1112, 1133, 1138, 1149, 1164, 1176, 1198, 1199, 1203, 1218, 1227, 1235, 1263, 1265, 1269, 1276, 1291, 1293, 1301, 1303, 1314, 1320, 1323, 1331, 1338, 1338, 1348, 1355, 1363, 1366, 1377, 1380, 1386, 1393, 1401, 1407, 1413, 1418, 1428, 1468, 1483, 1486, 1490, 1494, 1494, 1499, 1503, 1504, 1509, 1510, 1512, 1518, 1521, 1523, 1616, 1650, 2962, 2991, 2998, 3010, 3018, 3018, 3027, 3029, 3034, 3035, 3040, 3042, 3048, 3049, 3052, 3060, 3063, 3068, 3071, 3079, 3085, 3088, 3092, 3097, 3099, 3113, 3118, 3131, 3165, 3200, 3228
Zero-point energy: 13.270 eV
Entropy at 298.15 K (vibrations below 60 cm^-1 counted as 60): 617.1 J/(mol K)
Rotational constants (GHz): 0.681, 0.088, 0.087

## CSC(=O)NC(=O)C#Cc1nnnn1C(N)=O, C7H6N6O3S

Harmonic vibrations (cm^-1): 6, 27, 28, 52, 58, 70, 113, 125, 130, 152, 176, 193, 249, 259, 278, 284, 336, 400, 417, 461, 504, 553, 580, 586, 599, 636, 676, 695, 701, 730, 741, 744, 766, 884, 926, 988, 995, 1000, 1097, 1104, 1126, 1184, 1212, 1299, 1330, 1360, 1378, 1432, 1468, 1481, 1490, 1539, 1614, 1746, 1778, 1850, 2316, 3069, 3170, 3176, 3590, 3603, 3748
Zero-point energy: 4.047 eV
Entropy at 298.15 K (vibrations below 60 cm^-1 counted as 60): 566.6 J/(mol K)
Rotational constants (GHz): 0.695, 0.203, 0.184

## CC(=O)C[C@@H]1CC[C@H]1OC(C)=O, C9H14O3

Harmonic vibrations (cm^-1): 38, 48, 63, 80, 100, 137, 157, 171, 218, 261, 299, 349, 377, 411, 477, 512, 574, 615, 675, 692, 769, 795, 829, 854, 925, 943, 955, 985, 989, 1018, 1073, 1075, 1090, 1111, 1135, 1162, 1201, 1225, 1246, 1258, 1268, 1282, 1294, 1300, 1367, 1384, 1404, 1416, 1423, 1454, 1476, 1480, 1486, 1488, 1489, 1511, 1771, 1782, 3017, 3041, 3046, 3066, 3076, 3088, 3091, 3114, 3128, 3141, 3143, 3158, 3162, 3181
Zero-point energy: 5.977 eV
Entropy at 298.15 K (vibrations below 60 cm^-1 counted as 60): 477.0 J/(mol K)
Rotational constants (GHz): 1.170, 0.791, 0.539

## CSCCc1cccc(SC)c1, C10H14S2

Harmonic vibrations (cm^-1): 29, 49, 56, 87, 136, 171, 182, 184, 226, 259, 276, 314, 372, 387, 433, 452, 518, 599, 671, 694, 708, 743, 751, 789, 821, 876, 901, 921, 950, 976, 977, 989, 990, 1002, 1014, 1037, 1107, 1125, 1166, 1189, 1225, 1243, 1299, 1326, 1344, 1359, 1362, 1367, 1457, 1464, 1473, 1477, 1488, 1491, 1494, 1514, 1624, 1638, 3033, 3044, 3046, 3048, 3088, 3106, 3135, 3136, 3149, 3149, 3171, 3180, 3199, 3207
Zero-point energy: 5.856 eV
Entropy at 298.15 K (vibrations below 60 cm^-1 counted as 60): 483.0 J/(mol K)
Rotational constants (GHz): 0.985, 0.489, 0.398

## C=CN(N)c1cnc(CC)s1, C7H11N3S

Harmonic vibrations (cm^-1): 16, 41, 62, 103, 157, 211, 245, 269, 298, 330, 355, 364, 443, 448, 571, 593, 632, 668, 697, 709, 771, 796, 826, 829, 923, 972, 996, 1019, 1050, 1068, 1089, 1189, 1210, 1276, 1303, 1308, 1331, 1351, 1360, 1373, 1412, 1459, 1486, 1504, 1512, 1539, 1577, 1678, 1693, 3043, 3054, 3101, 3122, 3132, 3175, 3202, 3232, 3271, 3421, 3539
Zero-point energy: 4.860 eV
Entropy at 298.15 K (vibrations below 60 cm^-1 counted as 60): 449.0 J/(mol K)
Rotational constants (GHz): 2.814, 0.498, 0.447